Bond dissociation enthalpies of COc1ccc(C=C=CCS(C)=O)cc1, computed (isolated molecules, 298.15 K, ±0.6 kcal/mol)

bond: radicals formed | bond dissociation enthalpy (kcal/mol)
C-H: COc1c[c]c(C=C=CCS(C)=O)cc1 + [H] (hydrogen atom) | 112.8
C-H: COc1[c]cc(C=C=CCS(C)=O)cc1 + [H] (hydrogen atom) | 112.7
C-O: C[O] (methoxy radical) + CS(=O)CC=C=Cc1cc[c]cc1 | 102.1
C-H: [CH2]S(=O)CC=C=Cc1ccc(OC)cc1 + [H] (hydrogen atom) | 101.2
C-H: [CH2]Oc1ccc(C=C=CCS(C)=O)cc1 + [H] (hydrogen atom) | 97.7
C-C: COc1cc[c]cc1 + [CH]=C=CCS(C)=O | 96.1
C-H: COc1ccc(C=C=C[CH]S(C)=O)cc1 + [H] (hydrogen atom) | 87.7
C-H: COc1ccc([C]=C=CCS(C)=O)cc1 + [H] (hydrogen atom) | 84.7
C-H: COc1ccc(C=C=[C]CS(C)=O)cc1 + [H] (hydrogen atom) | 81.6
C-C: [CH]=C=Cc1ccc(OC)cc1 + [CH2]S(C)=O | 73.7
C-O: [CH3] (methyl radical) + CS(=O)CC=C=Cc1ccc([O])cc1 | 61.9
C-S: COc1ccc(C=C=CC[S]=O)cc1 + [CH3] (methyl radical) | 55.3
C-S: [CH2]C=C=Cc1ccc(OC)cc1 + C[S]=O | 42.3